Computed isomers of C10H11ClN6O2S (gas phase, 298.15 K, ±1.3 kJ/mol)

isomer: enthalpy above the lowest of these (kJ/mol)
- CNS(=O)(=O)[C@@H]1CC[C@@H](C#N)N1C#Cc1nc(Cl)n[nH]1: 0.0
- CNS(=O)(=O)[C@@H]1CC[C@H](C#N)N1C#Cc1nc(Cl)n[nH]1: 3.6